**Enthalpies of isomers (calculated, isolated molecules, 298.15 K)**

C15H14O3 (±0.012 eV)

isomer: ΔH relative to the lowest isomer listed (eV)
C(=C/Oc1ccccc1)/OCOc1ccccc1: 0.000
C(=C\Oc1ccccc1)/OCOc1ccccc1: 0.060

C9H9ClF3NO (±0.03 eV)

N[C@@](O)(CC(F)(F)F)c1ccc(Cl)cc1: 0.000
Nc1ccc(C[C@@H](Cl)OC(F)(F)F)cc1: 0.103

C11H13NO4S (±0.012 eV)

CS(=O)(=O)[C@@H]1C(=O)OC[C@H]1c1ccc(N)cc1: 0.000
CS(=O)(=O)[C@@H]1C(=O)OC[C@@H]1c1ccc(N)cc1: 0.145

C9H8BrClN2O3 (±0.011 eV)

COC(=O)c1cc(Br)c(Cl)cc1/C(N)=N/O: 0.000
COC(=O)c1cc(Br)c(Cl)cc1/C(N)=N\O: 0.151